Reaction thermochemistry, computed (gas phase, 298.15 K, ±0.02 eV):

reaction,heat of reaction (eV),Gibbs energy of reaction (eV)
CCCNC(=O)CN + ClCl -> CCCNC(=O)C(N)Cl + Cl,-1.392,-1.356
CCCNC(=O)CN + O -> CCCN + NCC(=O)O,0.349,0.271
CCCNC(=O)CN + C -> CCCNC(C)=O + CN,0.269,0.142
CCCNC(=O)CN + C -> CCC + CNC(=O)CN,0.208,0.108
CCCNC(=O)CN + ClCl -> NCC(=O)NCCCCl + Cl,-1.292,-1.254